Reaction enthalpies from bond strengths, calculated (gas phase, 298.15 K, bond dissociation enthalpies in kJ/mol, from a machine-learned potential, ±3 kJ/mol):

C#Cc1cccc(C(=O)NCCN)c1 + F (hydrogen fluoride) → NCCF + C#Cc1cccc(C(N)=O)c1; broken C-N in C#Cc1cccc(C(=O)NCCN)c1 407.0, F-H in F (hydrogen fluoride) 570.3; formed C-F in NCCF 476.5, N-H in C#Cc1cccc(C(N)=O)c1 463.2; ΔH 977.3 - 939.7 = 37.6 kJ/mol